## Bonds broken and formed, computed (isolated molecules, 298.15 K, bond dissociation enthalpies in kcal/mol, ±0.5 kcal/mol)

CC1CC(=O)N(N)C1 + hydrogen ([H][H]) -> NN1CCCC1=O + methane (C)
Broken: C-C in CC1CC(=O)N(N)C1 88.5, H-H in hydrogen ([H][H]) 104.1
Formed: C-H in NN1CCCC1=O 98.6, C-H in methane (C) 104.7
ΔH = 192.6 - 203.3 = -10.7 kcal/mol

NC(=O)C1(Cl)CCCC1 + water (O) -> hydroxylamine (NO) + O=CC1(Cl)CCCC1
Broken: N-C in NC(=O)C1(Cl)CCCC1 102.1, O-H in water (O) 118.6
Formed: N-O in hydroxylamine (NO) 63.6, C-H in O=CC1(Cl)CCCC1 91.4
ΔH = 220.7 - 155.0 = 65.7 kcal/mol

c1ccc(COc2ccccc2)cc1 + hydrogen peroxide (OO) -> OC(Oc1ccccc1)c1ccccc1 + water (O)
Broken: C-H in c1ccc(COc2ccccc2)cc1 84.7, O-O in hydrogen peroxide (OO) 50.1
Formed: C-O in OC(Oc1ccccc1)c1ccccc1 87.0, H-O in water (O) 118.6
ΔH = 134.8 - 205.6 = -70.8 kcal/mol